## Computed reaction enthalpies from bond strengths (isolated molecules, 298.15 K, bond dissociation enthalpies in kcal/mol, from a machine-learned potential, ±0.5 kcal/mol)

CC1COC(S)C1 + OO -> OCC1COC(S)C1 + O; broken C-H in CC1COC(S)C1 101.4, O-O in OO 50.1; formed C-O in OCC1COC(S)C1 94.4, H-O in O 118.6; ΔH 151.5 - 213.0 = -61.5 kcal/mol